Reaction thermochemistry, calculated (gas phase, 298.15 K, ±3 kJ/mol):

reaction	reaction enthalpy (kJ/mol)
CC(=O)OCC(=O)NCC=O + methanol (CO) ⇌ COC(O)CNC(=O)COC(C)=O	-54.8